Vibrations of OB(O/C=C\C1CCOCC1)S[C@@H]1CCCNC1, C12H22BNO3S (calculated, isolated molecules, harmonic)

Harmonic vibrations (cm^-1): 36, 51, 62, 72, 78, 100, 112, 145, 172, 204, 230, 245, 250, 262, 288, 349, 361, 387, 407, 427, 437, 449, 457, 473, 506, 540, 546, 574, 587, 684, 757, 766, 790, 794, 823, 841, 861, 875, 883, 905, 926, 944, 952, 961, 975, 1000, 1007, 1025, 1038, 1057, 1071, 1104, 1119, 1128, 1153, 1155, 1164, 1172, 1181, 1199, 1220, 1241, 1256, 1270, 1274, 1299, 1300, 1305, 1313, 1332, 1333, 1356, 1359, 1377, 1379, 1380, 1388, 1393, 1406, 1419, 1425, 1436, 1480, 1482, 1486, 1489, 1495, 1497, 1506, 1509, 1515, 1711, 2929, 2934, 2974, 2977, 3010, 3020, 3039, 3045, 3050, 3078, 3083, 3087, 3094, 3095, 3103, 3115, 3128, 3134, 3178, 3209, 3542, 3883
Zero-point energy: 911.9 kJ/mol
Entropy at 298.15 K (vibrations below 60 cm^-1 counted as 60): 566.7 J/(mol K)
Rotational constants (GHz): 0.422, 0.342, 0.213